Geometry (calculated, isolated molecules, Å, at the energy minimum)

**CN(C)Cc1cccc([SiH3])c1, C9H15NSi**

26
CN(C)Cc1cccc([SiH3])c1 C9H15NSi
C 1.33 -1.02 2.00
C -1.38 0.73 0.01
H 3.45 -0.89 1.73
H -2.55 -2.05 -1.43
C 2.40 0.34 0.30
H -1.27 1.33 -0.91
H -1.83 1.39 0.76
H 3.66 1.33 -1.92
C -1.86 -1.21 -1.31
H 4.43 2.22 0.17
C 2.48 -0.55 1.38
H 1.04 1.41 -0.98
H -3.69 0.75 -1.36
H 1.40 -1.70 2.83
H -1.82 -0.65 -2.26
C 1.13 0.73 -0.14
H -3.98 0.71 0.39
C 0.08 -0.60 1.55
H -0.82 -0.97 2.02
H -4.32 -0.71 -0.59
Si 3.94 1.00 -0.51
C -3.64 0.12 -0.46
C -0.03 0.28 0.48
N -2.30 -0.38 -0.20
H 5.01 -0.02 -0.45
H -0.87 -1.60 -1.10

Rotational constants (GHz): 2.038, 0.462, 0.413

**N#CC/C=C/[C@H]1C[C@@H]1c1ccc(C(F)(F)F)cc1, C14H12F3N**

30
N#CC/C=C/[C@H]1C[C@@H]1c1ccc(C(F)(F)F)cc1 C14H12F3N
C 2.03 1.76 0.50
C -4.90 -1.75 -0.98
H 1.33 -0.58 -2.00
H 1.50 2.48 1.12
N 5.46 0.95 3.28
C 0.60 -0.35 0.08
H -3.18 -0.52 -2.63
H -1.11 -1.63 1.70
C -3.47 -1.42 -0.71
H 4.88 3.09 1.06
H 0.95 -0.66 1.06
C 1.65 -0.33 -1.00
C 4.89 1.63 2.54
C -2.73 -0.76 -1.68
C 1.18 0.96 -0.41
H -3.46 -2.25 1.27
C 3.35 1.65 0.62
H -0.85 0.10 -2.21
H 3.90 0.95 0.01
C -2.88 -1.73 0.51
H 0.50 1.54 -1.02
C -0.81 -0.71 -0.21
C -1.41 -0.41 -1.44
H 3.50 3.14 2.15
C 4.15 2.47 1.59
C -1.56 -1.38 0.75
F -5.67 -0.65 -0.95
H 2.63 -0.69 -0.73
F -5.06 -2.29 -2.20
F -5.41 -2.61 -0.09

Rotational constants (GHz): 1.429, 0.120, 0.116

**COc1cccc(S(=O)(=O)NCCO)c1, C9H13NO4S**

28
COc1cccc(S(=O)(=O)NCCO)c1 C9H13NO4S
H 3.91 -0.59 -0.91
C -2.15 1.45 2.74
C 0.56 -0.44 -1.39
H -3.22 1.24 2.82
O -1.92 2.53 1.85
C 1.09 -1.71 0.63
O 2.43 0.45 -2.66
S -1.56 -1.37 0.04
C 2.86 -0.76 -0.71
C 2.45 -1.49 0.39
H 0.84 1.70 -3.10
C -1.45 0.25 2.15
N -2.02 -0.02 0.84
H 0.75 -2.29 1.47
C 1.50 0.98 -3.59
O -1.71 -2.46 0.95
C 1.92 -0.24 -1.61
H -2.45 3.28 2.12
H -1.61 -0.62 2.78
C 0.17 -1.18 -0.27
H -0.19 -0.08 -2.07
H 2.09 1.48 -4.35
O -2.23 -1.33 -1.21
H 0.90 0.19 -4.04
H -0.37 0.45 2.10
H -2.04 0.79 0.24
H -1.74 1.66 3.73
H 3.18 -1.89 1.06

Rotational constants (GHz): 0.720, 0.341, 0.317

**CN(C)/C=C/C[N+](=O)[O-], C5H10N2O2**

19
CN(C)/C=C/C[N+](=O)[O-] C5H10N2O2
C -0.10 0.61 0.03
C 1.92 0.25 1.39
H 0.17 -1.08 1.30
H -1.27 0.25 -2.56
H 0.37 1.51 -0.34
H 2.04 0.14 2.47
N 2.96 -0.66 0.80
H -3.04 -0.82 -0.48
O 3.60 -0.24 -0.16
H -1.50 -1.70 -0.57
H 2.18 1.25 1.07
H -2.03 -0.98 0.96
H -1.19 1.89 -1.89
C -2.01 -0.84 -0.12
H -2.73 1.02 -1.90
O 3.07 -1.77 1.29
N -1.37 0.41 -0.44
C 0.57 -0.16 0.91
C -1.65 0.91 -1.77

Rotational constants (GHz): 3.571, 0.712, 0.663